## Heats of reaction (computed, gas phase, 298.15 K, ±2 kJ/mol)

| reaction | heat of reaction (kJ/mol) |
| --- | --- |
| C=CCC(C#N)=NO + ClCl → C=CC(Cl)C(C#N)=NO + Cl | -111 |
| C=CCC(C#N)=NO + O → N#CC(CCCO)=NO | -45 |
| C=CCC(C#N)=NO + [H][H] → CCCC(C#N)=NO | -130 |
| C=CCC(C#N)=NO + Br → CC(Br)CC(C#N)=NO | -81 |
| C=CCC(C#N)=NO + O → C=CCC(=NO)C(N)=O | -97 |
| C=CCC(C#N)=NO + C=CC=C → N#CC(CC1CC=CCC1)=NO | -171 |
| C=CCC(C#N)=NO + Cl → N#CC(CCCCl)=NO | -63 |
| C=CCC(C#N)=NO + Br → N#CC(CCCBr)=NO | -74 |